Computed electron affinities of radicals (gas phase, 298.15 K, from a machine-learned potential, ±0.4 kcal/mol)

radical	anion	electron affinity (kcal/mol)
O=C[CH]OCO	O=C[CH-]OCO	46.1
[O]COCC=O	O=CCOC[O-]	63.8